## Isomers (computed, isolated molecules, 298.15 K)

### C3H6N2O4S (±0.2 kcal/mol)

| isomer | relative enthalpy (kcal/mol) |
| --- | --- |
| C[S@@](=O)C[C@@H](N=O)[N+](=O)[O-] | 0.2 |
| C[S@@](=O)C[C@H](N=O)[N+](=O)[O-] | 0.0 |

### C13H19NO2S (±0.7 kcal/mol)

| isomer | relative enthalpy (kcal/mol) |
| --- | --- |
| ONc1ccc(O)c(C[C@@H]2CCCCSC2)c1 | 43.8 |
| C=Cc1cccc(S(=O)(=O)NCC(C)(C)C)c1 | 18.9 |
| CS(=O)(=O)[C@@H]1C[C@@H](CN)CCc2ccccc21 | 8.4 |
| O=S(=O)(Nc1ccccc1)C1CCCCCC1 | 8.0 |
| CS(=O)(=O)[C@H]1CC[C@H](c2ccc(N)cc2)CC1 | 0.0 |